Reaction enthalpies from bond strengths, computed (isolated molecules, 298.15 K, bond dissociation enthalpies in kcal/mol, ±0.5 kcal/mol)

CC(C#N)C(F)F + hydrogen fluoride, F → fluorine, FF + CC(C#N)CF
Broken: F-C in CC(C#N)C(F)F 120.6, F-H in hydrogen fluoride, F 136.3
Formed: F-F in fluorine, FF 38.3, C-H in CC(C#N)CF 101.1
ΔH = 256.9 - 139.4 = 117.5 kcal/mol